# Bond lengths and angles, computed (gas phase, atoms numbered as in the SMILES, hydrogens last)

## N[C@H](C(=O)NCBr)C1CC1

bond: length (Å)
N1-C2: 1.462
C2-C3: 1.524
C3=O4: 1.214
C3-N5: 1.368
N5-C6: 1.407
C6-Br7: 1.982
C2-C8: 1.507
C8-C9: 1.496
C9-C10: 1.504
C10-C8: 1.505
N1-H11: 1.011
N1-H12: 1.012
C2-H13: 1.094
N5-H14: 1.009
C6-H15: 1.082
C6-H16: 1.082
C8-H17: 1.082
C9-H18: 1.079
C9-H19: 1.079
C10-H20: 1.079
C10-H21: 1.081

angle: value (degrees)
N1-C2-C3: 110.9
N1-C2-C8: 109.3
C3-C2-C8: 109.1
C2-C3-O4: 122.1
C2-C3-N5: 114.3
O4-C3-N5: 123.5
C3-N5-C6: 120.8
N5-C6-Br7: 112.6
C2-C8-C9: 119.1
C2-C8-C10: 118.4
C9-C8-C10: 60.2
C8-C9-C10: 60.2
C9-C10-C8: 59.6

## c1cc2c(s1)[C@H]1NCCC[C@@H]1OC2

bond: length (Å)
C1:C2: 1.366
C2:C3: 1.424
C3:C4: 1.366
C4:S5: 1.716
C4-C6: 1.490
C6-N7: 1.455
N7-C8: 1.463
C8-C9: 1.529
C9-C10: 1.529
C10-C11: 1.511
C11-O12: 1.416
O12-C13: 1.419
S5:C1: 1.715
C11-C6: 1.531
C13-C3: 1.502
C1-H14: 1.077
C2-H15: 1.080
C6-H16: 1.096
N7-H17: 1.015
C8-H18: 1.093
C8-H19: 1.089
C9-H20: 1.094
C9-H21: 1.091
C10-H22: 1.093
C10-H23: 1.090
C11-H24: 1.102
C13-H25: 1.089
C13-H26: 1.098

angle: value (degrees)
C2-C1-S5: 112.2
C1-C2-C3: 112.0
C2-C3-C4: 112.4
C2-C3-C13: 126.8
C4-C3-C13: 120.8
C3-C4-S5: 111.9
C3-C4-C6: 122.6
S5-C4-C6: 125.5
C4-S5-C1: 91.5
C4-C6-N7: 113.2
C4-C6-C11: 106.9
N7-C6-C11: 112.9
C6-N7-C8: 110.4
N7-C8-C9: 114.0

## CCOc1nccnc1CF

bond: length (Å)
C1-C2: 1.506
C2-O3: 1.436
O3-C4: 1.337
C4:N5: 1.316
N5:C6: 1.343
C6:C7: 1.378
C7:N8: 1.344
N8:C9: 1.321
C9-C10: 1.495
C10-F11: 1.390
C9:C4: 1.415
C1-H12: 1.088
C1-H13: 1.088
C1-H14: 1.089
C2-H15: 1.089
C2-H16: 1.089
C6-H17: 1.081
C7-H18: 1.080
C10-H19: 1.087
C10-H20: 1.088

angle: value (degrees)
C1-C2-O3: 106.8
C2-O3-C4: 116.6
O3-C4-N5: 120.6
O3-C4-C9: 116.8
N5-C4-C9: 122.6
C4-N5-C6: 115.9
N5-C6-C7: 122.3
C6-C7-N8: 121.4
C7-N8-C9: 117.2
N8-C9-C10: 118.4
N8-C9-C4: 120.5
C10-C9-C4: 121.1
C9-C10-F11: 109.7

## C#CCC/N=C/O

bond: length (Å)
C1#C2: 1.205
C2-C3: 1.461
C3-C4: 1.530
C4-N5: 1.449
N5=C6: 1.261
C6-O7: 1.343
C1-H8: 1.061
C3-H9: 1.090
C3-H10: 1.090
C4-H11: 1.095
C4-H12: 1.089
C6-H13: 1.088
O7-H14: 0.965

angle: value (degrees)
C1-C2-C3: 177.5
C2-C3-C4: 111.6
C3-C4-N5: 110.3
C4-N5-C6: 116.7
N5-C6-O7: 122.3